Reaction thermochemistry, calculated (gas phase, 298.15 K, ±3 kJ/mol)

| reaction | type | ΔH (kJ/mol) | ΔG (kJ/mol) |
| --- | --- | --- | --- |
| CSCC(=O)Oc1ccccc1 + C (methane) -> CC(=O)Oc1ccccc1 (phenyl acetate) + CSC (dimethyl sulfide) | exchange of groups with methane | 8.0 | -3.3 |